Conformers (calculated, gas phase, atoms numbered as in the SMILES, hydrogens last, machine-learned potential, ±0.1 kcal/mol):

CC(=O)NN[C@@H](C(=O)O)S(C)(=O)=O:

conformer: shape, relative energy (kcal/mol)
1: C1-C2-N4-N5 174°; C2-N4-N5-C6 -62°; N4-N5-C6-C7 149°; N5-C6-C7-O8 -12°; C6-C7-O9-H20 -9°; hydrogen bond O9-H···O13 1.88 Å, 0.00
2: C1-C2-N4-N5 179°; C2-N4-N5-C6 110°; N4-N5-C6-C7 -67°; N5-C6-C7-O8 165°; C6-C7-O9-H20 11°; hydrogen bond N4-H···O12 2.23 Å; hydrogen bond O9-H···O3 1.79 Å, 0.60
3: C1-C2-N4-N5 174°; C2-N4-N5-C6 -66°; N4-N5-C6-C7 147°; N5-C6-C7-O8 20°; C6-C7-O9-H20 -179°, 1.82
4: C1-C2-N4-N5 -177°; C2-N4-N5-C6 79°; N4-N5-C6-C7 73°; N5-C6-C7-O8 -16°; C6-C7-O9-H20 -12°; hydrogen bond O9-H···O13 1.83 Å, 1.84
5: C1-C2-N4-N5 172°; C2-N4-N5-C6 115°; N4-N5-C6-C7 -75°; N5-C6-C7-O8 170°; C6-C7-O9-H20 9°; hydrogen bond N4-H···O13 2.19 Å; hydrogen bond O9-H···O3 1.81 Å, 1.95

CC(=O)O[C@@H](NC(C)(C)C)C(=O)O:

1: C1-C2-O4-C5 175°; C2-O4-C5-N6 178°; O4-C5-N6-C7 -81°; C5-N6-C7-C8 173°; O4-C5-C11-O12 -35°, 0.00
2: C1-C2-O4-C5 178°; C2-O4-C5-N6 78°; O4-C5-N6-C7 44°; C5-N6-C7-C8 162°; O4-C5-C11-O12 21°; hydrogen bond O13-H···N6 2.03 Å, 0.63
3: C1-C2-O4-C5 179°; C2-O4-C5-N6 179°; O4-C5-N6-C7 -82°; C5-N6-C7-C8 -70°; O4-C5-C11-O12 146°, 1.32
4: C1-C2-O4-C5 170°; C2-O4-C5-N6 148°; O4-C5-N6-C7 43°; C5-N6-C7-C8 162°; O4-C5-C11-O12 21°; hydrogen bond O13-H···N6 2.08 Å, 1.50